## Proton affinities (computed, gas phase, 298.15 K, machine-learned potential, ±0.6 kcal/mol)

### COc1ccc(CC(O)C(O)[N+](=O)[O-])cc1

{"ion_formed": "COc1ccc(CC([OH2+])C(O)[N+](=O)[O-])cc1", "atom": "O", "proton_affinity_kcal_per_mol": 195.3}
{"ion_formed": "C[OH+]c1ccc(CC(O)C(O)[N+](=O)[O-])cc1", "atom": "O", "proton_affinity_kcal_per_mol": 187.9}
{"ion_formed": "COc1ccc(CC(O)C([OH2+])[N+](=O)[O-])cc1", "atom": "O", "proton_affinity_kcal_per_mol": 186.3}

### CP(C)C(O)C(O)CC(F)(F)F

{"ion_formed": "C[PH+](C)C(O)C(O)CC(F)(F)F", "atom": "P", "proton_affinity_kcal_per_mol": 224.6}
{"ion_formed": "CP(C)C([OH2+])C(O)CC(F)(F)F", "atom": "O", "proton_affinity_kcal_per_mol": 193.8}
{"ion_formed": "CP(C)C(O)C([OH2+])CC(F)(F)F", "atom": "O", "proton_affinity_kcal_per_mol": 193.4}